## Conformers (calculated, isolated molecules, atoms numbered as in the SMILES, hydrogens last, machine-learned potential, ±0.4 kJ/mol)

### CN[C@H]1[C@@H](O)[C@H](F)C[C@@H]1S(N)(=O)=O

{"conformer": "1", "shape": "C1-N2-C3-C4 79°; C3-C4-O5-H20 -30°; C8-C9-S10-N11 -59°; C9-S10-N11-H25 116°; hydrogen bond O5-H···N2 2.10 Å", "energy_above_the_lowest_kj_per_mol": 0.00}
{"conformer": "2", "shape": "C1-N2-C3-C4 79°; C3-C4-O5-H20 -31°; C8-C9-S10-N11 64°; C9-S10-N11-H25 -122°; hydrogen bond N2-H···O13 2.29 Å; hydrogen bond O5-H···N2 2.10 Å", "energy_above_the_lowest_kj_per_mol": 0.68}
{"conformer": "3", "shape": "C1-N2-C3-C4 79°; C3-C4-O5-H20 -31°; C8-C9-S10-N11 178°; C9-S10-N11-H25 127°; hydrogen bond O5-H···N2 2.09 Å", "energy_above_the_lowest_kj_per_mol": 6.20}
{"conformer": "4", "shape": "C1-N2-C3-C4 71°; C3-C4-O5-H20 -175°; C8-C9-S10-N11 175°; C9-S10-N11-H25 -81°; hydrogen bond N11-H···N2 2.22 Å", "energy_above_the_lowest_kj_per_mol": 12.43}
{"conformer": "5", "shape": "C1-N2-C3-C4 165°; C3-C4-O5-H20 179°; C8-C9-S10-N11 177°; C9-S10-N11-H25 -116°; hydrogen bond N2-H···O5 2.20 Å", "energy_above_the_lowest_kj_per_mol": 16.48}

### CN[C@H]1[C@H](O)[C@H]1C=O

{"conformer": "1", "shape": "C1-N2-C3-C4 -149°; C3-C4-O5-H15 75°; C4-C6-C7-O8 22°; hydrogen bond N2-H···O8 2.24 Å", "energy_above_the_lowest_kj_per_mol": 0.00}
{"conformer": "2", "shape": "C1-N2-C3-C4 80°; C3-C4-O5-H15 76°; C4-C6-C7-O8 31°; hydrogen bond N2-H···O8 2.12 Å", "energy_above_the_lowest_kj_per_mol": 10.81}
{"conformer": "3", "shape": "C1-N2-C3-C4 -152°; C3-C4-O5-H15 81°; C4-C6-C7-O8 -150°", "energy_above_the_lowest_kj_per_mol": 12.24}
{"conformer": "4", "shape": "C1-N2-C3-C4 91°; C3-C4-O5-H15 79°; C4-C6-C7-O8 -152°", "energy_above_the_lowest_kj_per_mol": 12.80}
{"conformer": "5", "shape": "C1-N2-C3-C4 89°; C3-C4-O5-H15 -44°; C4-C6-C7-O8 -147°", "energy_above_the_lowest_kj_per_mol": 18.53}

### CN[C@H]1[C@@H](O)[C@H]1C=O

{"conformer": "1", "shape": "C1-N2-C3-C4 -144°; C3-C4-O5-H15 60°; C4-C6-C7-O8 19°; hydrogen bond O5-H···O8 1.84 Å", "energy_above_the_lowest_kj_per_mol": 0.00}
{"conformer": "2", "shape": "C1-N2-C3-C4 100°; C3-C4-O5-H15 5°; C4-C6-C7-O8 -151°; hydrogen bond O5-H···N2 2.10 Å", "energy_above_the_lowest_kj_per_mol": 13.17}
{"conformer": "3", "shape": "C1-N2-C3-C4 -147°; C3-C4-O5-H15 6°; C4-C6-C7-O8 -148°; hydrogen bond O5-H···N2 2.14 Å", "energy_above_the_lowest_kj_per_mol": 13.88}
{"conformer": "4", "shape": "C1-N2-C3-C4 -141°; C3-C4-O5-H15 149°; C4-C6-C7-O8 -143°", "energy_above_the_lowest_kj_per_mol": 21.84}

### CN[C@H]1[C@@H](O)[C@@H]1C=O

{"conformer": "1", "shape": "C1-N2-C3-C4 98°; C3-C4-O5-H15 9°; C4-C6-C7-O8 -43°; hydrogen bond O5-H···N2 2.12 Å", "energy_above_the_lowest_kj_per_mol": 0.00}
{"conformer": "2", "shape": "C1-N2-C3-C4 -147°; C3-C4-O5-H15 10°; C4-C6-C7-O8 -41°; hydrogen bond O5-H···N2 2.15 Å", "energy_above_the_lowest_kj_per_mol": 1.17}
{"conformer": "3", "shape": "C1-N2-C3-C4 -146°; C3-C4-O5-H15 -84°; C4-C6-C7-O8 -25°", "energy_above_the_lowest_kj_per_mol": 8.85}